A relaxed molecule: computed positions (Å); atoms in the order of the SMILES, hydrogens last

21
C7H9NO4
O 0.17 -1.79 2.42
C -0.84 -2.18 1.90
O -2.03 -2.22 2.53
C -0.95 -2.72 0.50
C 0.25 -2.35 -0.34
O 1.04 -3.14 -0.77
O 0.42 -1.03 -0.64
N -0.60 -0.20 -0.12
C -0.31 1.03 -0.33
C 0.87 1.60 -0.98
C 1.34 2.94 -0.47
C 0.67 2.86 -1.79
H -1.87 -1.90 3.43
H -0.98 -3.81 0.55
H -1.87 -2.36 0.05
H -1.07 1.71 0.04
H 1.62 0.90 -1.31
H 2.41 3.10 -0.44
H 0.79 3.38 0.35
H 1.27 2.95 -2.69
H -0.34 3.24 -1.88

Bonds of each atom but hydrogen, with their lengths:
O1: C2 1.20
C2: O1 1.20, O3 1.35, C4 1.50
O3: C2 1.35, H13 0.97
C4: C2 1.50, C5 1.51, H14 1.09, H15 1.09
C5: C4 1.51, O6 1.20, O7 1.36
O6: C5 1.20
O7: C5 1.36, N8 1.41
N8: O7 1.41, C9 1.28
C9: N8 1.28, C10 1.46, H16 1.08
C10: C9 1.46, C11 1.51, C12 1.51, H17 1.08
C11: C10 1.51, C12 1.48, H18 1.08, H19 1.08
C12: C10 1.51, C11 1.48, H20 1.09, H21 1.08

Double bonds: O1=C2, C5=O6, N8=C9

N8=C9 Z: O7 and C10 on the same side

SMILES: O=C(O)CC(=O)O/N=C\C1CC1